# Electron affinities of radicals (calculated, gas phase, 298.15 K, ±0.02 eV)

{"radical": "CC(C)(C)N1C=C[N]C=C1", "anion": "CC(C)(C)N1C=C[N-]C=C1", "electron_affinity_ev": 0.654}
{"radical": "[NH]Cc1cc(Cl)[nH]n1", "anion": "[NH-]Cc1cc(Cl)[nH]n1", "electron_affinity_ev": 1.013}
{"radical": "NC(=O)[C]1CCC(Br)C1", "anion": "NC(=O)[C-]1CCC(Br)C1", "electron_affinity_ev": 1.617}
{"radical": "CC(C)C1(C(=O)[C]2CCCCC2)CCCOC1", "anion": "CC(C)C1(C(=O)[C-]2CCCCC2)CCCOC1", "electron_affinity_ev": 1.770}
{"radical": "[CH2]C(=O)OCCC(O)Br", "anion": "[CH2-]C(=O)OCCC(O)Br", "electron_affinity_ev": 1.978}
{"radical": "C=CS(=O)(=O)[CH]CCO", "anion": "C=CS(=O)(=O)[CH-]CCO", "electron_affinity_ev": 2.442}
{"radical": "CCc1cc(F)cc([S])c1", "anion": "CCc1cc(F)cc([S-])c1", "electron_affinity_ev": 2.554}
{"radical": "C=CS(=O)(=O)CCC[O]", "anion": "C=CS(=O)(=O)CCC[O-]", "electron_affinity_ev": 2.604}
{"radical": "[CH2]S(=O)(=O)c1cc(OC)on1", "anion": "[CH2-]S(=O)(=O)c1cc(OC)on1", "electron_affinity_ev": 2.619}
{"radical": "O=C(Nc1cncc(C(=O)OCOc2nnn[nH]2)c1)[C]1CCCC1", "anion": "O=C(OCOc1nnn[nH]1)c1cncc(NC(=O)[C-]2CCCC2)c1", "electron_affinity_ev": 2.773}
{"radical": "[NH]C(=O)C1CCC(Br)C1", "anion": "[NH-]C(=O)C1CCC(Br)C1", "electron_affinity_ev": 3.133}
{"radical": "NCC1=N[N]C(Cl)=C1", "anion": "NCc1cc(Cl)[n-]n1", "electron_affinity_ev": 3.231}
{"radical": "O=C(OCOc1nnn[nH]1)c1cncc([N]C(=O)C2CCCC2)c1", "anion": "O=C(OCOc1nnn[nH]1)c1cncc([N-]C(=O)C2CCCC2)c1", "electron_affinity_ev": 3.328}
{"radical": "O=C(OCOC1=NN=N[N]1)c1cncc(NC(=O)C2CCCC2)c1", "anion": "O=C(OCOc1nnn[n-]1)c1cncc(NC(=O)C2CCCC2)c1", "electron_affinity_ev": 4.551}